Computed isomers of C15H27N3O (isolated molecules, 298.15 K, from a machine-learned potential, ±0.013 eV)

isomer: enthalpy above the lowest of these (eV)
- O/N=C/N1CC[C@@H]2CCNCC[C@H]3CCCC[C@@]32C1: 0.000
- O/N=C/N1CC[C@@H]2CCNCC[C@H]3CCCC[C@]32C1: 0.043
- O/N=C/N1CC[C@@H]2CCNCC[C@@H]3CCCC[C@]32C1: 0.200
- O/N=C/N1CC[C@@H]2CCNCC[C@@H]3CCCC[C@@]32C1: 0.228